Computed geometry (gas phase, Å, at the energy minimum)

23
C7H12O2Si2
H 2.454 -0.224 3.987
H -2.887 2.858 -2.700
C 2.991 0.370 1.994
C 1.350 -0.108 0.286
H 3.229 0.843 -0.085
H -3.197 0.249 -1.206
H -2.596 0.917 -4.101
Si -1.210 -1.769 -0.505
C -2.165 0.554 -1.405
H -1.815 1.100 -0.523
C 2.586 0.408 0.666
O -0.710 -1.187 0.946
H 0.250 -1.152 3.313
C 0.520 -0.671 1.252
O -1.340 -0.598 -1.632
C 0.916 -0.711 2.585
Si -2.074 1.648 -2.933
H 3.951 0.773 2.282
H 1.031 -0.065 -0.746
H -0.671 2.033 -3.173
H -2.523 -2.354 -0.204
H -0.237 -2.724 -1.049
C 2.149 -0.190 2.951

Structure: [SiH3]CO[SiH2]Oc1ccccc1

16
C4H10OSi
H -1.472 1.099 0.751
H 2.764 -0.209 -1.891
H 0.889 -0.787 0.241
C -1.792 -1.007 0.161
H 2.900 1.928 -0.830
C -0.973 0.145 0.657
C -1.387 -0.942 1.607
H 1.820 1.732 -2.987
H -2.145 -0.712 2.340
H -2.827 -0.825 -0.084
H 1.030 0.806 1.002
H -1.294 -1.729 -0.469
C 0.467 0.223 0.266
Si 2.056 1.075 -1.695
O 0.588 0.830 -1.015
H -0.624 -1.627 1.946

Structure: [SiH3]OCC1CC1

22
C8H12OSi
C 2.266 -1.191 0.005
C 1.213 -0.948 0.878
C 2.017 -1.384 -1.350
C -0.103 -0.894 0.415
H -1.084 3.839 -0.605
H -1.356 -1.045 -1.315
H 1.413 -0.799 1.933
H -2.205 1.178 2.192
H -0.481 1.400 1.859
H 0.641 2.198 -0.293
H -2.164 -0.980 0.987
C -1.408 0.954 1.482
H -0.950 1.978 -2.110
O -1.765 1.522 0.235
H -1.036 -0.962 2.343
C -1.229 -0.552 1.349
H 0.509 -1.482 -2.874
H 3.278 -1.234 0.381
C 0.711 -1.333 -1.823
H 2.834 -1.578 -2.030
Si -0.761 2.401 -0.713
C -0.340 -1.089 -0.945

Structure: [SiH3]OCCc1ccccc1

19
C7H10OSi
Si 2.627 -0.977 -0.407
H 1.648 1.752 0.035
H 1.552 -1.902 -0.816
H -0.194 1.783 -1.393
C -0.097 0.564 0.366
H -3.627 -0.666 -0.647
C -1.983 0.619 -1.145
H 1.253 1.508 1.740
H -2.539 -1.559 1.388
H 3.808 -1.741 0.020
H -2.452 1.009 -2.036
O 2.200 -0.053 0.880
C -2.642 -0.322 -0.365
C -0.765 -0.383 1.144
C 1.279 1.025 0.764
H 2.956 -0.109 -1.559
C -0.712 1.056 -0.780
C -2.029 -0.825 0.781
H -0.283 -0.777 2.029

Structure: [SiH3]OCc1ccccc1

16
C5H8O2Si
H 1.047 2.835 0.619
C -0.631 -0.860 -1.236
H 1.544 -1.086 1.256
C -0.936 1.958 1.152
C 0.258 2.113 0.530
C -0.656 0.331 -0.353
O 0.077 -1.960 -0.681
C -1.532 0.791 0.575
Si 1.564 -1.874 0.009
H -1.651 -1.195 -1.407
O 0.448 1.136 -0.394
H 2.546 -1.269 -0.915
H 1.931 -3.267 0.301
H -0.188 -0.590 -2.197
H -2.480 0.346 0.821
H -1.341 2.591 1.921

Structure: [SiH3]OCc1ccco1